Deprotonation enthalpies (calculated, isolated molecules, 298.15 K, ±0.4 kcal/mol)

CSCSCC#N

ion formed: atom, deprotonation enthalpy (kcal/mol)
CSCS[CH-]C#N: C, 352.8

CSCSCC(=O)O

CSCSCC(=O)[O-]: O, 336.8
CSCS[CH-]C(=O)O: C, 352.3